**Geometry, calculated (gas phase, Å, at the energy minimum)**

**C[C@H](CC(=O)O)C1CC1, C7H12O2**

Rotational constants (GHz): 3.344, 0.838, 0.770

21
C[C@H](CC(=O)O)C1CC1
C -2.3382 0.8198 0.2791
C 1.0787 -0.7818 -0.3799
H 2.6718 0.7346 -0.6117
O -2.1173 1.9916 0.4407
H 1.5868 -1.5450 -2.4128
H 3.2811 -0.9812 -0.6388
H 0.2219 -0.6150 2.2394
H 1.0154 -1.7922 0.0075
H 0.9870 0.1737 -2.3748
H -1.4428 -0.4744 -1.1025
C 2.4469 -0.3101 -0.7712
H 1.3901 0.6657 1.9192
C 1.4319 -0.6485 -1.8326
C 0.3663 0.3427 1.7352
C 0.1139 0.1975 0.2394
H -1.5738 -1.1442 0.5076
H -4.1739 1.0534 0.5127
H -0.3072 1.0730 2.1805
C -1.3191 -0.2367 -0.0426
H 0.2667 1.1701 -0.2363
O -3.5861 0.3069 0.3421

**O=CCO/C=C/c1ccccc1, C10H10O2**

Rotational constants (GHz): 2.235, 0.433, 0.369

22
O=CCO/C=C/c1ccccc1
H 0.4143 1.4064 1.7426
H -2.5359 -3.6285 0.6347
O -1.4868 -2.5539 3.0283
C 0.6429 1.0975 -1.6180
C 1.3995 2.2288 -1.8914
C -1.9441 -2.7154 0.6860
H 0.3055 0.4743 -2.4348
H -0.0312 -3.1098 1.7406
H 2.3889 3.9537 -1.0757
C -1.0724 -2.7902 1.9224
C -0.4936 -1.5293 -0.7227
C 1.4414 2.7725 0.4477
H 0.0782 -1.6068 -1.6359
H -1.0221 -0.3932 0.9753
C -0.4817 -0.4276 0.0388
H 1.6606 2.4620 -2.9141
H 1.7435 3.4232 1.2561
C 1.8053 3.0703 -0.8601
C 0.2900 0.7744 -0.3034
C 0.6893 1.6369 0.7214
O -1.1712 -2.6842 -0.4937
H -2.6203 -1.8612 0.7559